Calculated reaction energies (isolated molecules, 298.15 K, machine-learned potential, ±0.6 kcal/mol)

reaction,ΔH (kcal/mol),Gibbs energy of reaction (kcal/mol),log10 K
COC1CC(O)OC1=O → COC1C=COC1=O + water (O),19.9,8.0,-5.9
COC1CC(O)OC1=O + chlorine (ClCl) → COC1CC(O)(Cl)OC1=O + hydrogen chloride (Cl),-30.9,-30.6,22.4